Bond strengths (computed, isolated molecules, 298.15 K, machine-learned potential, ±1.9 kJ/mol)

N=CCS

{"bond": "C-H", "radicals_formed": "N=[C]CS + hydrogen atom, [H]", "bond_dissociation_enthalpy_kj_per_mol": 408}
{"bond": "N-H", "radicals_formed": "[N]=CCS + hydrogen atom, [H]", "bond_dissociation_enthalpy_kj_per_mol": 380}
{"bond": "S-H", "radicals_formed": "N=CC[S] + hydrogen atom, [H]", "bond_dissociation_enthalpy_kj_per_mol": 367}
{"bond": "C-H", "radicals_formed": "N=C[CH]S + hydrogen atom, [H]", "bond_dissociation_enthalpy_kj_per_mol": 354}
{"bond": "C-C", "radicals_formed": "[CH]=N + [CH2]S", "bond_dissociation_enthalpy_kj_per_mol": 348}
{"bond": "C-S", "radicals_formed": "[CH2]C=N + sulfanyl radical, [SH]", "bond_dissociation_enthalpy_kj_per_mol": 270}

COC(=O)c1cccc(OCCO)c1

{"bond": "C-H", "radicals_formed": "COC(=O)c1[c]ccc(OCCO)c1 + hydrogen atom, [H]", "bond_dissociation_enthalpy_kj_per_mol": 480}
{"bond": "C-H", "radicals_formed": "COC(=O)c1[c]c(OCCO)ccc1 + hydrogen atom, [H]", "bond_dissociation_enthalpy_kj_per_mol": 477}
{"bond": "C-H", "radicals_formed": "COC(=O)c1cc[c]c(OCCO)c1 + hydrogen atom, [H]", "bond_dissociation_enthalpy_kj_per_mol": 474}
{"bond": "C-H", "radicals_formed": "COC(=O)c1c[c]cc(OCCO)c1 + hydrogen atom, [H]", "bond_dissociation_enthalpy_kj_per_mol": 473}
{"bond": "C-C", "radicals_formed": "CO[C]=O + OCCOc1c[c]ccc1", "bond_dissociation_enthalpy_kj_per_mol": 452}
{"bond": "O-H", "radicals_formed": "COC(=O)c1cccc(OCC[O])c1 + hydrogen atom, [H]", "bond_dissociation_enthalpy_kj_per_mol": 448}
{"bond": "C-O", "radicals_formed": "COC(=O)c1c[c]ccc1 + [O]CCO", "bond_dissociation_enthalpy_kj_per_mol": 430}
{"bond": "C-O", "radicals_formed": "methoxy radical, C[O] + O=[C]c1cccc(OCCO)c1", "bond_dissociation_enthalpy_kj_per_mol": 421}
{"bond": "C-H", "radicals_formed": "[CH2]OC(=O)c1cccc(OCCO)c1 + hydrogen atom, [H]", "bond_dissociation_enthalpy_kj_per_mol": 418}
{"bond": "C-H", "radicals_formed": "COC(=O)c1cccc(O[CH]CO)c1 + hydrogen atom, [H]", "bond_dissociation_enthalpy_kj_per_mol": 409}
{"bond": "C-O", "radicals_formed": "[CH2]COc1cccc(C(=O)OC)c1 + hydroxyl radical, [OH]", "bond_dissociation_enthalpy_kj_per_mol": 401}
{"bond": "C-H", "radicals_formed": "COC(=O)c1cccc(OC[CH]O)c1 + hydrogen atom, [H]", "bond_dissociation_enthalpy_kj_per_mol": 400}
{"bond": "C-O", "radicals_formed": "methyl radical, [CH3] + [O]C(=O)c1cccc(OCCO)c1", "bond_dissociation_enthalpy_kj_per_mol": 367}
{"bond": "C-C", "radicals_formed": "[CH2]Oc1cccc(C(=O)OC)c1 + [CH2]O", "bond_dissociation_enthalpy_kj_per_mol": 362}
{"bond": "C-O", "radicals_formed": "COC(=O)c1cccc([O])c1 + [CH2]CO", "bond_dissociation_enthalpy_kj_per_mol": 292}

O=CCSC(=O)CF

{"bond": "C-F", "radicals_formed": "[CH2]C(=O)SCC=O + fluorine atom, [F]", "bond_dissociation_enthalpy_kj_per_mol": 435}
{"bond": "C-H", "radicals_formed": "O=CCSC(=O)[CH]F + hydrogen atom, [H]", "bond_dissociation_enthalpy_kj_per_mol": 388}
{"bond": "C-H", "radicals_formed": "O=[C]CSC(=O)CF + hydrogen atom, [H]", "bond_dissociation_enthalpy_kj_per_mol": 381}
{"bond": "C-H", "radicals_formed": "O=C[CH]SC(=O)CF + hydrogen atom, [H]", "bond_dissociation_enthalpy_kj_per_mol": 362}
{"bond": "C-C", "radicals_formed": "O=[C]SCC=O + [CH2]F", "bond_dissociation_enthalpy_kj_per_mol": 343}
{"bond": "C-C", "radicals_formed": "formyl radical, [CH]=O + [CH2]SC(=O)CF", "bond_dissociation_enthalpy_kj_per_mol": 320}
{"bond": "C-S", "radicals_formed": "O=CC[S] + O=[C]CF", "bond_dissociation_enthalpy_kj_per_mol": 318}
{"bond": "C-S", "radicals_formed": "[CH2]C=O + O=C([S])CF", "bond_dissociation_enthalpy_kj_per_mol": 291}